Enthalpies of isomers, calculated (gas phase, 298.15 K):

**C10H16O (±0.9 kJ/mol)**

{"isomer": "C=C[C@H]1CCC[C@@H](C2CC2)O1", "enthalpy_above_the_lowest_of_these_kj_per_mol": 0.0}
{"isomer": "C=C[C@H]1CCC[C@H](C2CC2)O1", "enthalpy_above_the_lowest_of_these_kj_per_mol": 9.2}

**C10H9NO2S (±1 kJ/mol)**

{"isomer": "N#CCCC(=O)/C=C(\\O)c1cccs1", "enthalpy_above_the_lowest_of_these_kj_per_mol": 0.0}
{"isomer": "N#CCCC(=O)/C=C(/O)c1cccs1", "enthalpy_above_the_lowest_of_these_kj_per_mol": 56.2}

**C11H16O2 (±2 kJ/mol)**

{"isomer": "C[C@H](CCCO)c1cccc(O)c1", "enthalpy_above_the_lowest_of_these_kj_per_mol": 0.0}
{"isomer": "OCC[C@H](CO)Cc1ccccc1", "enthalpy_above_the_lowest_of_these_kj_per_mol": 15.8}
{"isomer": "CC(C)COc1cccc(CO)c1", "enthalpy_above_the_lowest_of_these_kj_per_mol": 32.5}
{"isomer": "CC(C)(C)[C@H](C=O)Cc1ccco1", "enthalpy_above_the_lowest_of_these_kj_per_mol": 68.8}
{"isomer": "CC(=O)O[C@H]1CCC=C1C1CCC1", "enthalpy_above_the_lowest_of_these_kj_per_mol": 70.1}
{"isomer": "C=C(C)/C=C/C(=O)OCC1CCC1", "enthalpy_above_the_lowest_of_these_kj_per_mol": 128.3}
{"isomer": "C=C[C@H](O/C=C\\CC(C)=O)C(=C)C", "enthalpy_above_the_lowest_of_these_kj_per_mol": 193.0}
{"isomer": "C=C(CO/C=C/[C@H]1CO1)C1CCC1", "enthalpy_above_the_lowest_of_these_kj_per_mol": 342.4}